## Computed bond dissociation enthalpy by substituent (isolated molecules, 298.15 K, ±0.02 eV)

substituent: molecule, product, bond dissociation enthalpy (eV)
- mercapto: CSCC(N)CS, CSCC(N)[CH]S + [H], 4.097
- benzyl: CSCC(N)CCc1ccccc1, CSCC(N)[CH]Cc1ccccc1 + [H], 4.289
- aminomethyl: CSCC(N)CCN, CSCC(N)[CH]CN + [H], 4.368
- phenyl: CSCC(N)Cc1ccccc1, CSCC(N)[CH]c1ccccc1 + [H], 3.842
- fluoro: CSCC(N)CF, CSCC(N)[CH]F + [H], 4.345
- formyl: CSCC(N)CC=O, CSCC(N)[CH]C=O + [H], 4.035
- carboxy: CSCC(N)CC(=O)O, CSCC(N)[CH]C(=O)O + [H], 4.161
- amino: CSCC(N)CN, CSCC(N)[CH]N + [H], 3.929

- propargyl: C#CCC(O)Cc1ccc([N+](=O)[O-])cc1, C#CC[CH]O + [CH2]c1ccc([N+](=O)[O-])cc1, 3.278
- cyclobutyl: O=[N+]([O-])c1ccc(CC(O)C2CCC2)cc1, [CH2]c1ccc([N+](=O)[O-])cc1 + O[CH]C1CCC1, 3.228
- ethyl: CCC(O)Cc1ccc([N+](=O)[O-])cc1, CC[CH]O + [CH2]c1ccc([N+](=O)[O-])cc1, 3.270
- aminomethyl: NCC(O)Cc1ccc([N+](=O)[O-])cc1, NC[CH]O + [CH2]c1ccc([N+](=O)[O-])cc1, 3.198
- methoxy: COC(O)Cc1ccc([N+](=O)[O-])cc1, CO[CH]O + [CH2]c1ccc([N+](=O)[O-])cc1, 3.356
- H: O=[N+]([O-])c1ccc(CCO)cc1, [CH2]c1ccc([N+](=O)[O-])cc1 + [CH2]O, 3.235
- amino: NC(O)Cc1ccc([N+](=O)[O-])cc1, N[CH]O + [CH2]c1ccc([N+](=O)[O-])cc1, 3.248
- hydroxymethyl: O=[N+]([O-])c1ccc(CC(O)CO)cc1, [CH2]c1ccc([N+](=O)[O-])cc1 + O[CH]CO, 3.215

- acetoxy: CC(=O)OCOc1cccc(Cl)c1, CC(=O)O[CH]Oc1cccc(Cl)c1 + [H], 4.312
- dimethylamino: CN(C)COc1cccc(Cl)c1, CN(C)[CH]Oc1cccc(Cl)c1 + [H], 4.082
- amino: NCOc1cccc(Cl)c1, N[CH]Oc1cccc(Cl)c1 + [H], 4.140
- isopropyl: CC(C)COc1cccc(Cl)c1, CC(C)[CH]Oc1cccc(Cl)c1 + [H], 4.203
- carbamoyl: NC(=O)COc1cccc(Cl)c1, NC(=O)[CH]Oc1cccc(Cl)c1 + [H], 3.949
- hydroxy: OCOc1cccc(Cl)c1, O[CH]Oc1cccc(Cl)c1 + [H], 4.204
- carboxy: O=C(O)COc1cccc(Cl)c1, O=C(O)[CH]Oc1cccc(Cl)c1 + [H], 3.883
- mercapto: SCOc1cccc(Cl)c1, S[CH]Oc1cccc(Cl)c1 + [H], 4.080